## Calculated bonds broken and formed (isolated molecules, 298.15 K, bond dissociation enthalpies in kcal/mol, ±0.6 kcal/mol)

Cc1ccc(-c2ccc(C3CC3)o2)cc1 + N (ammonia) -> Nc1ccc(C2CC2)o1 + Cc1ccccc1 (toluene): ΔH 12.3 kcal/mol
  broken: C-C in Cc1ccc(-c2ccc(C3CC3)o2)cc1 128.3, N-H in N (ammonia) 107.2
  formed: C-N in Nc1ccc(C2CC2)o1 110.3, C-H in Cc1ccccc1 (toluene) 112.9